Computed electron affinities of radicals (gas phase, 298.15 K, ±2 kJ/mol)

radical: anion, electron affinity (kJ/mol)
[CH2]C(=O)NCOc1cccc(-c2ccccc2)c1: [CH2-]C(=O)NCOc1cccc(-c2ccccc2)c1, 196.4
CC(=O)[N]COc1cccc(-c2ccccc2)c1: CC(=O)[N-]COc1cccc(-c2ccccc2)c1, 321.0
COCC(C)[CH]S(C)(=O)=O: COCC(C)[CH-]S(C)(=O)=O, 201.2
[CH2]S(=O)(=O)CC(C)COC: [CH2-]S(=O)(=O)CC(C)COC, 215.6
C=CC(OC(=O)[CH]C(C)(C)C)Oc1ccccc1: C=CC(OC(=O)[CH-]C(C)(C)C)Oc1ccccc1, 212.4
CC=CC[NH]: CC=CC[NH-], 78.5
CCC#CC1=N[N]C=C1: CCC#Cc1cc[n-]n1, 284.6